**Computed isomers (gas phase, 298.15 K)**

C7H17NSi (±0.19 kcal/mol):

isomer: relative enthalpy (kcal/mol)
CC[C@H]1N[C@@H]1[Si](C)(C)C: 0.0
CC[C@H]1N[C@H]1[Si](C)(C)C: 1.6

C11H11NO4 (±0.3 kcal/mol):

O=C(O)C[C@H]1C(=O)N[C@H]1Oc1ccccc1: 0.0
O=C(O)C[C@H]1C(=O)N[C@@H]1Oc1ccccc1: 0.5

C11H12O3 (±0.2 kcal/mol):

O=C(O)C/C(=C\c1ccco1)C1CC1: 0.0
O=C(O)C/C(=C/c1ccco1)C1CC1: 1.1

C7H13NO2 (±0.2 kcal/mol):

COC/C(CC1CC1)=N\O: 0.5
COC/C(CC1CC1)=N/O: 0.0

C3H9O5PS (±0.5 kcal/mol):

CO[P@](=O)(O)OC[S@@](C)=O: 24.7
CS[C@H](O)COP(=O)(O)O: 0.0

C15H25NOS (±0.3 kcal/mol):

O=C(NC1C[C@H]2CCCC[C@@H]2C1)[C@H]1CCCSC1: 0.0
O=C(N[C@@H]1C[C@@H]2CCCC[C@@H]2C1)[C@H]1CCCSC1: 1.0
O=C(NC1C[C@H]2CCCC[C@@H]2C1)[C@@H]1CCCSC1: 0.0
O=C(N[C@H]1C[C@@H]2CCCC[C@@H]2C1)[C@H]1CCCSC1: 1.2